# Bonds broken and formed, computed (isolated molecules, 298.15 K, bond dissociation enthalpies in kJ/mol, ±2 kJ/mol)

CC(C)(C)C1C=CC1 + hydrogen peroxide, OO → OC1C=CC1 + tert-butanol, CC(C)(C)O; broken C-C in CC(C)(C)C1C=CC1 326, O-O in hydrogen peroxide, OO 210; formed C-O in OC1C=CC1 364, C-O in tert-butanol, CC(C)(C)O 402; ΔH 536 - 766 = -230 kJ/mol